## Isomers, calculated (gas phase, 298.15 K)

### C7H15NO3Si (±2 kJ/mol)

isomer: relative enthalpy (kJ/mol)
CC(=O)CN(C(=O)O)[Si](C)(C)C: 0
C[Si](C)(C)[C@@H](CC(N)=O)C(=O)O: 27
C[Si](C)(C)CN(C=O)CC(=O)O: 100
CC(=O)OC/C(=N\O)[Si](C)(C)C: 277
C[Si](C)(C)CC(=O)O/N=C/CO: 297
C[Si](C)(C)[C@@H](CC=O)C[N+](=O)[O-]: 428

### C7H8N2O2 (±0.9 kJ/mol)

C=CC/C=N/OC(=O)CC#N: 0
C=CC/C=N\OC(=O)CC#N: 2